**Reaction enthalpies from bond strengths (calculated, isolated molecules, 298.15 K, bond dissociation enthalpies in kcal/mol, from a machine-learned potential, ±0.4 kcal/mol)**

CCF + hydrogen bromide (Br) -> bromoethane (CCBr) + hydrogen fluoride (F); broken C-F in CCF 113.1, Br-H in hydrogen bromide (Br) 87.2; formed C-Br in bromoethane (CCBr) 70.9, F-H in hydrogen fluoride (F) 136.3; ΔH 200.3 - 207.2 = -6.9 kcal/mol